Conformers of C/C=C\OP(=O)(OC)OC (computed, gas phase, atoms numbered as in the SMILES, hydrogens last, ±0.004 eV)

{"conformer": "1", "shape": "C2-C3-O4-P5 162°; C3-O4-P5-O6 31°; O4-P5-O7-C8 -81°; O4-P5-O9-C10 174°", "relative_energy_ev": 0.000}
{"conformer": "2", "shape": "C2-C3-O4-P5 -164°; C3-O4-P5-O6 -30°; O4-P5-O7-C8 73°; O4-P5-O9-C10 51°", "relative_energy_ev": 0.018}
{"conformer": "3", "shape": "C2-C3-O4-P5 -180°; C3-O4-P5-O6 180°; O4-P5-O7-C8 78°; O4-P5-O9-C10 -78°", "relative_energy_ev": 0.050}
{"conformer": "4", "shape": "C2-C3-O4-P5 158°; C3-O4-P5-O6 41°; O4-P5-O7-C8 167°; O4-P5-O9-C10 51°", "relative_energy_ev": 0.051}